**Calculated acidities of OCc1cnc(C(F)(F)F)cn1 (isolated molecules, 298.15 K, from a machine-learned potential, ±2 kJ/mol)**

| ion formed | atom | deprotonation enthalpy (kJ/mol) |
| --- | --- | --- |
| [O-]Cc1cnc(C(F)(F)F)cn1 | O | 1495 |